**Geometry (calculated, gas phase, Å, at the energy minimum)**

N#Cc1c[nH]c(O)n1, C4H3N3O:

Rotational constants (GHz): 6.814, 1.365, 1.137

11
N#Cc1c[nH]c(O)n1
C -0.441 0.904 0.044
H 0.765 -1.611 -1.427
C -1.056 2.174 0.229
C -0.162 0.299 -1.147
N 0.428 -0.898 -0.806
C 0.467 -0.939 0.547
H 0.927 -1.850 2.100
N -1.558 3.209 0.356
N -0.040 0.114 1.114
O 0.998 -2.004 1.153
H -0.327 0.604 -2.163

CC(C)/C=C/CC1CC1, C9H16:

Rotational constants (GHz): 4.523, 0.560, 0.538

25
CC(C)/C=C/CC1CC1
H -0.803 -1.643 0.172
H 0.997 -1.050 1.605
H -3.490 -0.299 -2.204
H -1.028 0.146 -2.313
H -1.704 -2.816 -1.987
H 1.698 3.232 1.766
C -0.549 -0.825 -0.500
H -0.326 -2.172 -2.880
H -2.919 0.540 -0.755
C -2.854 -0.387 -1.323
H 0.235 1.286 2.294
C -1.346 -1.961 -2.563
C 1.227 1.060 1.926
H 2.359 -0.315 0.772
H 0.724 0.793 -0.854
C 2.100 2.242 1.618
C 2.369 1.399 2.837
H 2.145 1.822 3.804
H 2.784 2.148 0.787
C 1.310 -0.165 1.047
H -1.972 -1.871 -3.451
C 0.476 -0.031 -0.189
H -3.253 -1.191 -0.701
H 3.230 0.747 2.813
C -1.410 -0.689 -1.719

CC(C)/C=C\CC1CC1, C9H16:

Rotational constants (GHz): 2.823, 0.831, 0.742

25
CC(C)/C=C\CC1CC1
H 3.204 0.392 -0.664
C 2.155 -0.383 -2.470
H -0.068 -1.532 2.830
H -0.663 0.775 -2.579
C -0.674 1.370 -0.536
H -0.729 2.434 -0.745
C -0.141 0.522 -1.652
H 0.943 -0.271 2.108
H -3.133 -0.820 0.808
H -0.691 -1.127 0.451
C 2.293 -0.077 -1.001
H 1.633 -1.287 -2.746
H 1.857 -0.777 -0.302
H 1.650 1.728 -2.084
H 2.974 -0.115 -3.121
H -2.444 -1.860 2.061
H -0.376 0.167 3.194
H -1.391 1.713 1.383
H -0.331 -0.536 -1.464
C -0.072 -0.527 2.408
H -2.819 -0.175 2.419
C -1.045 0.960 0.680
C -2.442 -0.851 1.649
C 1.345 0.716 -1.849
C -1.035 -0.438 1.224

CS(=O)(=O)[SiH2]Cc1ccco1, C6H10O3SSi:

Rotational constants (GHz): 1.509, 0.599, 0.536

21
CS(=O)(=O)[SiH2]Cc1ccco1
H 0.792 -1.385 2.394
C 0.201 0.374 1.337
H -1.013 -2.507 0.170
C 0.590 1.654 1.110
H -2.694 1.700 1.380
H 1.996 -0.725 1.286
H 1.295 -3.281 -0.014
C -0.607 2.443 1.089
C -0.608 0.078 -2.046
S 0.690 -1.116 -1.867
H -0.690 3.504 0.941
C 0.930 -0.915 1.416
O -1.159 0.310 1.449
Si 0.403 -2.117 0.081
H -0.449 0.527 -3.025
H -0.524 0.826 -1.261
H -1.565 -0.436 -2.015
H 1.601 1.987 0.962
O 0.502 -2.108 -2.899
C -1.630 1.581 1.300
O 1.940 -0.394 -1.788

CN1N[C@H]2C[C@](O)(F)NCCC[C@@H]2[C@]1(O)C#N, C10H17FN4O2:

Rotational constants (GHz): 0.848, 0.328, 0.274

34
CN1N[C@H]2C[C@](O)(F)NCCC[C@@H]2[C@]1(O)C#N
N 0.677 2.160 0.670
N 0.533 1.826 -0.714
H 1.207 -0.670 -1.828
H -1.574 0.253 1.600
H -0.817 -2.697 1.375
C 0.319 -0.149 0.678
H -0.475 -0.660 2.609
F -1.928 -0.799 -2.708
C 1.218 0.953 1.273
O 2.550 0.644 0.873
C 1.466 3.365 0.830
H 1.478 1.659 -1.077
H -1.208 0.720 -0.607
H -2.351 -2.020 1.890
H 2.449 3.291 0.347
H -1.139 -3.210 -1.606
H -2.551 -1.062 -0.512
C -0.838 -0.555 1.586
C -2.033 -1.975 -0.220
H -0.008 -1.584 -4.018
H 1.598 3.565 1.892
H 0.955 -1.012 0.482
C -0.733 -1.398 -2.256
C 0.204 -0.252 -1.917
O -0.240 -2.168 -3.292
N 1.207 1.222 3.890
H -2.782 -2.767 -0.259
H 0.186 0.441 -2.762
C -1.511 -1.871 1.207
H 3.158 1.252 1.305
C 1.181 1.090 2.741
H 0.923 4.189 0.378
N -0.983 -2.302 -1.195
C -0.138 0.520 -0.656

CN1N[C@H]2C[C@](O)(F)NCCC[C@@H]2[C@@]1(O)C#N, C10H17FN4O2:

Rotational constants (GHz): 0.791, 0.344, 0.292

34
CN1N[C@H]2C[C@](O)(F)NCCC[C@@H]2[C@@]1(O)C#N
H 0.503 3.042 3.069
H -0.305 2.754 -0.228
H 1.312 0.863 -0.857
C 1.034 -1.592 0.170
H 2.123 -2.203 1.887
C 1.910 -0.098 2.102
H -3.348 -0.570 -2.080
N -2.362 -3.227 -1.239
H 2.488 -0.253 3.014
C 0.237 0.750 -0.714
C -1.643 -2.344 -1.441
C -0.690 -1.235 -1.662
H 0.039 0.533 2.738
H -2.701 0.362 -0.715
H -2.973 1.150 -2.276
N -0.430 0.994 -2.028
H 2.602 0.306 1.366
C -0.244 1.795 0.284
H 0.274 0.940 -2.751
N -1.328 -0.092 -2.302
H 0.026 -1.749 -3.363
C 0.640 2.009 1.499
H 0.758 -2.634 -0.010
C 1.369 -1.451 1.649
N 0.905 0.922 2.395
O 0.376 -1.669 -2.469
H -0.914 -0.717 0.391
C -2.663 0.226 -1.801
H 1.926 -1.407 -0.431
C -0.101 -0.711 -0.341
H 0.492 -1.705 2.254
H -1.248 1.555 0.639
F 1.881 2.426 1.035
O 0.055 3.029 2.216